**Geometry, calculated (isolated molecules, Å, at the energy minimum)**

**CC(=O)c1cccc(CC(C)(C)C)c1, C13H18O**

32
CC(=O)c1cccc(CC(C)(C)C)c1
C 0.5321 0.2264 -2.2898
H 1.1630 0.8213 -4.2759
H 1.5675 1.9231 -1.4142
H -1.6511 1.0500 4.5193
C 1.0326 -0.7775 -1.2287
C 0.5632 1.6510 -1.7435
C -0.8874 -0.1174 -2.7323
H 1.4643 -0.8794 -3.9089
C -1.2906 -0.9125 2.4003
H -0.1142 1.7699 -0.8982
H 1.3741 0.6787 1.0643
C 0.2298 -0.8320 0.0413
H -1.8808 -0.9513 3.3043
H -0.1817 1.5387 5.3934
H -0.5516 -0.1806 5.1274
H -1.0964 -2.3722 -0.6487
C -0.8501 -1.7102 0.1716
H 2.4942 0.3723 -3.2064
H -1.2112 0.5655 -3.5188
C -0.6009 0.8197 4.6976
C 0.5377 -0.0053 1.1169
C -0.2120 -0.0349 2.2939
C 1.4696 0.1287 -3.4912
H 0.2611 2.3559 -2.5191
H 1.0479 -1.7709 -1.6846
O 1.1150 1.6458 3.2831
C -1.6053 -1.7504 1.3368
H -0.9393 -1.1336 -3.1280
C 0.1821 0.8779 3.4101
H -2.4354 -2.4378 1.4183
H 2.0667 -0.5223 -0.9845
H -1.5930 -0.0365 -1.9057

Rotational constants (GHz): 1.308, 0.381, 0.323

**CC(=O)OCC(=O)OCC(N)=O, C6H9NO5**

21
CC(=O)OCC(=O)OCC(N)=O
H -1.0692 -2.8262 -2.1733
H 1.8011 0.5860 -1.1708
H 2.7196 -0.8199 -0.5743
C -0.8868 -1.9270 -2.7591
O 1.0513 -1.3032 -1.5871
H -0.2464 -2.1970 -3.5947
H -1.8275 -1.5205 -3.1112
O 0.4062 -1.1985 1.1268
H -1.0027 1.2924 0.2449
O -0.6876 0.1038 -1.4788
H 0.5683 0.2579 3.0009
C 0.5491 1.1580 2.3924
H -2.4192 1.9097 1.0150
C 1.0175 -0.3049 0.6123
H 1.1217 1.9443 2.8725
N -1.4428 1.6812 1.0615
O -1.4664 1.9434 3.3148
C -0.8935 1.6243 2.2906
C 1.7280 -0.4011 -0.7226
O 1.1828 0.9211 1.1292
C -0.2036 -0.9237 -1.8891

Rotational constants (GHz): 1.849, 0.556, 0.479

**CC[C@@H](C(=O)NCOC(C)=O)S(C)(=O)=O, C8H15NO5S**

30
CC[C@@H](C(=O)NCOC(C)=O)S(C)(=O)=O
C -1.7161 0.6821 -1.7509
H -0.5045 -1.0800 -1.4520
N 0.5782 -0.0261 0.9229
H -3.6356 -2.1262 2.3103
H 4.4657 0.0425 -1.2350
C -3.2481 -1.1216 2.4333
C 0.6202 1.0182 0.0541
H 3.5894 1.5766 -1.4988
C -1.7616 -1.1350 2.2579
O -1.0939 -2.0969 1.9721
O 0.4923 2.1806 0.3884
C 3.5559 0.5998 -1.0246
H -2.5628 0.1368 -2.1633
C -0.4335 -0.1134 -1.9522
H 0.6519 -0.6051 2.8965
H -1.9109 0.8633 -0.6937
H 3.3981 0.6823 0.0472
O 2.1230 -1.5729 -1.0034
H 0.9302 1.5770 -1.9574
H -3.6907 -0.4558 1.6948
H 0.4563 1.1586 2.5974
H -0.2676 -0.3114 -3.0107
H 0.7054 -0.9640 0.5742
O -1.2370 0.0931 2.4486
C 0.1891 0.1584 2.2796
O 2.4343 -0.3786 -3.1565
C 0.7868 0.6438 -1.4131
H -3.5001 -0.7347 3.4179
S 2.2455 -0.3417 -1.7371
H -1.6598 1.6504 -2.2468

Rotational constants (GHz): 0.922, 0.317, 0.308